Conformers of CC[C@H](C)CCC=O, computed (isolated molecules, atoms numbered as in the SMILES, hydrogens last, ±0.4 kJ/mol)

conformer: shape | relative energy (kJ/mol)
- 1: C1-C2-C3-C4 -63°; C2-C3-C5-C6 -173°; C3-C5-C6-C7 174°; C5-C6-C7-O8 1° | 0.0
- 2: C1-C2-C3-C4 -174°; C2-C3-C5-C6 -178°; C3-C5-C6-C7 174°; C5-C6-C7-O8 1° | 0.2
- 3: C1-C2-C3-C4 -67°; C2-C3-C5-C6 -72°; C3-C5-C6-C7 -73°; C5-C6-C7-O8 -5° | 0.5
- 4: C1-C2-C3-C4 -58°; C2-C3-C5-C6 -63°; C3-C5-C6-C7 -173°; C5-C6-C7-O8 -2° | 0.6
- 5: C1-C2-C3-C4 -62°; C2-C3-C5-C6 -174°; C3-C5-C6-C7 61°; C5-C6-C7-O8 -126° | 1.4